## Computed reaction energies (isolated molecules, 298.15 K, machine-learned potential, ±0.6 kcal/mol)

| reaction | ΔH (kcal/mol) |
| --- | --- |
| FC(F)C(=S)CCl + chlorine (ClCl) = FC(F)(Cl)C(=S)CCl + hydrogen chloride (Cl) | -27.7 |
| FC(F)C(=S)CCl + methane (C) = CC(F)F + S=CCCl | -2.0 |
| FC(F)C(=S)CCl + chlorine (ClCl) = FC(F)C(=S)C(Cl)Cl + hydrogen chloride (Cl) | -23.4 |
| FC(F)C(=S)CCl + methane (C) = CC(=S)CCl + FCF | -0.2 |
| CC(=O)C(O)C(C)=O + methylamine (CN) = CN=C(C)C(O)C(C)=O + water (O) | -2.5 |
| CC(=O)C(O)C(C)=O + hydroxylamine (NO) = CC(=O)C(O)C(C)=NO + water (O) | -10.5 |
| CC(=O)C(O)C(C)=O + hydrogen cyanide (C#N) = CC(=O)C(O)C(C)(O)C#N | -10.3 |
| CC(=O)C(O)C(C)=O + chlorine (ClCl) = CC(=O)C(O)C(=O)CCl + hydrogen chloride (Cl) | -24.4 |
| C=CC=NC(F)F + bromine (BrBr) = FC(F)N=CC(Br)CBr | -23.6 |
| C=CC=NC(F)F + hydrogen ([H][H]) = C=CCNC(F)F | -21.3 |
| C=CC=NC(F)F + hydrogen ([H][H]) = CCC=NC(F)F | -28.2 |
| C=CC=NC(F)F + methane (C) = propene (C=CC) + C=NC(F)F | 11.1 |